**Computed bond dissociation enthalpies (gas phase, 298.15 K, ±1.9 kJ/mol)**

**CN(C)CN=CCc1ccccc1**

bond,radicals formed,bond dissociation enthalpy (kJ/mol)
C-N,[CH3] (methyl radical) + C[N]CN=CCc1ccccc1,338.6
C-N,C[N]C + [CH2]N=CCc1ccccc1,294.2
C-N,[CH2]N(C)C + [N]=CCc1ccccc1,290.0
C-C,[CH]=NCN(C)C + [CH2]c1ccccc1 (benzyl radical),325.9
C-C,[CH2]C=NCN(C)C + [c]1ccccc1 (phenyl radical),385.3
C-H,[CH2]N(C)CN=CCc1ccccc1 + [H] (hydrogen atom),392.4
C-H,CN(C)[CH]N=CCc1ccccc1 + [H] (hydrogen atom),327.3
C-H,CN(C)CN=[C]Cc1ccccc1 + [H] (hydrogen atom),405.2
C-H,CN(C)CN=C[CH]c1ccccc1 + [H] (hydrogen atom),349.9
C-H,CN(C)CN=CCc1[c]cccc1 + [H] (hydrogen atom),471.0
C-H,CN(C)CN=CCc1c[c]ccc1 + [H] (hydrogen atom),470.9
C-H,CN(C)CN=CCc1cc[c]cc1 + [H] (hydrogen atom),472.4

**CC(O)C(=O)O (lactic acid)**

bond,radicals formed,bond dissociation enthalpy (kJ/mol)
C-C,[CH3] (methyl radical) + O=C(O)[CH]O,317.4
C-O,C[CH]C(=O)O + [OH] (hydroxyl radical),372.4
C-C,C[CH]O + O=[C]O,373.0
C-O,CC(O)[C]=O + [OH] (hydroxyl radical),461.0
C-H,[CH2]C(O)C(=O)O + [H] (hydrogen atom),430.6
C-H,C[C](O)C(=O)O + [H] (hydrogen atom),341.3
O-H,CC([O])C(=O)O + [H] (hydrogen atom),455.3
O-H,CC(O)C([O])=O + [H] (hydrogen atom),467.1

**COCC=CC(C)C**

bond,radicals formed,bond dissociation enthalpy (kJ/mol)
C-O,[CH3] (methyl radical) + CC(C)C=CC[O],350.4
C-O,C[O] (methoxy radical) + [CH2]C=CC(C)C,295.6
C-C,[CH2]OC + [CH]=CC(C)C,406.7
C-C,[CH]=CCOC + C[CH]C (isopropyl radical),416.8
C-C,C[CH]C=CCOC + [CH3] (methyl radical),312.1
C-H,[CH2]OCC=CC(C)C + [H] (hydrogen atom),403.2
C-H,CO[CH]C=CC(C)C + [H] (hydrogen atom),339.8
C-H,COC[C]=CC(C)C + [H] (hydrogen atom),458.1
C-H,COCC=[C]C(C)C + [H] (hydrogen atom),453.7
C-H,COCC=C[C](C)C + [H] (hydrogen atom),347.6
C-H,[CH2]C(C)C=CCOC + [H] (hydrogen atom),426.4